Vibrations, computed (gas phase, harmonic):

CS[C@H](Br)CCc1cccs1, C8H11BrS2

Frequencies (harmonic, cm-1): 25, 36, 48, 85, 134, 152, 168, 194, 260, 278, 327, 373, 425, 515, 537, 565, 617, 664, 709, 740, 758, 790, 839, 866, 885, 917, 939, 980, 981, 1028, 1062, 1096, 1106, 1136, 1196, 1208, 1225, 1283, 1310, 1353, 1359, 1389, 1399, 1473, 1476, 1484, 1489, 1491, 1580, 3034, 3047, 3054, 3089, 3105, 3109, 3140, 3152, 3207, 3224, 3255
Zero-point energy: 107.7 kcal/mol
Entropy at 298.15 K (vibrations below 60 cm^-1 counted as 60): 475.7 J/(mol K)
Rotational constants (GHz): 0.937, 0.359, 0.319

COCCC#CCCO, C7H12O2

Frequencies (harmonic, cm-1): 49, 61, 97, 130, 145, 178, 235, 268, 290, 329, 396, 419, 550, 579, 584, 712, 841, 868, 927, 986, 1035, 1075, 1092, 1102, 1159, 1170, 1188, 1216, 1223, 1244, 1259, 1288, 1354, 1370, 1399, 1417, 1444, 1477, 1478, 1482, 1500, 1510, 1515, 1527, 2312, 2992, 3004, 3017, 3033, 3050, 3056, 3064, 3096, 3099, 3105, 3148, 3705
Zero-point energy: 114.2 kcal/mol
Entropy at 298.15 K (vibrations below 60 cm^-1 counted as 60): 425.1 J/(mol K)
Rotational constants (GHz): 2.191, 1.116, 0.778

CN[C@H]1OC[C@H](B(O)O)[C@H]1OC, C6H14BNO4

Frequencies (harmonic, cm-1): 28, 57, 81, 88, 126, 145, 167, 200, 208, 265, 293, 340, 361, 396, 445, 496, 518, 542, 547, 624, 742, 756, 812, 832, 856, 942, 954, 957, 1009, 1029, 1031, 1052, 1080, 1099, 1150, 1162, 1167, 1187, 1209, 1220, 1226, 1262, 1267, 1310, 1359, 1370, 1386, 1395, 1400, 1420, 1458, 1482, 1497, 1501, 1515, 1517, 1534, 1535, 2998, 3017, 3028, 3048, 3054, 3056, 3064, 3084, 3112, 3120, 3137, 3560, 3866, 3874
Zero-point energy: 138.1 kcal/mol
Entropy at 298.15 K (vibrations below 60 cm^-1 counted as 60): 475.7 J/(mol K)
Rotational constants (GHz): 1.181, 0.698, 0.557

CN[C@H]1OC[C@@H](B(O)O)[C@H]1OC, C6H14BNO4

Frequencies (harmonic, cm-1): 58, 86, 113, 120, 133, 160, 185, 210, 230, 245, 309, 326, 354, 419, 464, 521, 538, 606, 695, 698, 740, 807, 868, 910, 944, 988, 995, 1005, 1039, 1045, 1056, 1090, 1128, 1144, 1159, 1183, 1189, 1196, 1221, 1238, 1245, 1256, 1292, 1330, 1347, 1380, 1390, 1398, 1428, 1455, 1465, 1478, 1488, 1505, 1507, 1520, 1531, 1537, 2996, 3003, 3005, 3026, 3044, 3071, 3085, 3110, 3118, 3144, 3167, 3345, 3504, 3845
Zero-point energy: 139.3 kcal/mol
Entropy at 298.15 K (vibrations below 60 cm^-1 counted as 60): 459.0 J/(mol K)
Rotational constants (GHz): 1.113, 0.834, 0.739